Calculated vibrations (isolated molecules, harmonic)

NC(=O)CNS(=O)(=O)c1cccc(F)c1, C8H9FN2O3S

Harmonic vibrations (cm^-1): 19, 36, 53, 66, 107, 163, 191, 218, 230, 246, 306, 319, 346, 388, 450, 459, 480, 507, 522, 528, 582, 603, 619, 647, 668, 694, 720, 806, 835, 894, 899, 913, 928, 997, 1017, 1023, 1090, 1101, 1110, 1154, 1172, 1202, 1249, 1265, 1298, 1312, 1340, 1391, 1418, 1464, 1476, 1493, 1516, 1634, 1640, 1647, 1772, 3057, 3114, 3198, 3216, 3220, 3221, 3515, 3608, 3746
Zero-point energy: 110.2 kcal/mol
Entropy at 298.15 K (vibrations below 60 cm^-1 counted as 60): 498.7 J/(mol K)
Rotational constants (GHz): 0.677, 0.489, 0.387

O=C(O)[C@H](Nc1ccccc1)c1cccs1, C12H11NO2S

Harmonic vibrations (cm^-1): 29, 36, 49, 64, 82, 110, 152, 214, 238, 289, 329, 362, 414, 454, 496, 514, 534, 570, 592, 603, 626, 655, 665, 681, 702, 713, 760, 762, 807, 828, 838, 859, 876, 888, 915, 961, 973, 992, 1013, 1049, 1060, 1099, 1103, 1152, 1171, 1179, 1200, 1203, 1244, 1276, 1300, 1330, 1343, 1364, 1399, 1404, 1473, 1473, 1528, 1548, 1572, 1638, 1658, 1819, 3047, 3170, 3183, 3192, 3202, 3207, 3211, 3225, 3254, 3592, 3770
Zero-point energy: 130.5 kcal/mol
Entropy at 298.15 K (vibrations below 60 cm^-1 counted as 60): 501.8 J/(mol K)
Rotational constants (GHz): 0.695, 0.375, 0.297

COc1ccc([C@H](O)CC(C)C)cc1, C12H18O2

Harmonic vibrations (cm^-1): 30, 36, 56, 92, 96, 159, 186, 206, 235, 243, 256, 274, 310, 328, 349, 391, 412, 424, 449, 473, 535, 556, 594, 648, 741, 771, 823, 831, 845, 861, 880, 931, 947, 971, 979, 985, 1003, 1030, 1083, 1087, 1120, 1140, 1164, 1183, 1192, 1204, 1214, 1233, 1244, 1279, 1298, 1319, 1328, 1339, 1372, 1382, 1391, 1407, 1418, 1431, 1458, 1473, 1480, 1494, 1501, 1507, 1511, 1518, 1519, 1554, 1631, 1664, 3006, 3019, 3021, 3023, 3025, 3053, 3071, 3089, 3094, 3102, 3108, 3114, 3158, 3169, 3186, 3206, 3219, 3834
Zero-point energy: 175.2 kcal/mol
Entropy at 298.15 K (vibrations below 60 cm^-1 counted as 60): 507.4 J/(mol K)
Rotational constants (GHz): 1.844, 0.264, 0.261

c1ccc2cc(NC[C@H]3CCC[C@H]4CCC[C@H]43)ccc2c1, C20H25N

Harmonic vibrations (cm^-1): 18, 32, 35, 94, 99, 108, 152, 178, 183, 219, 247, 271, 311, 324, 334, 381, 405, 415, 429, 443, 475, 497, 522, 528, 547, 572, 581, 611, 636, 658, 665, 721, 755, 773, 783, 792, 797, 818, 832, 847, 874, 879, 896, 906, 912, 919, 935, 956, 960, 973, 975, 991, 993, 1019, 1028, 1039, 1055, 1068, 1075, 1088, 1118, 1126, 1148, 1160, 1165, 1169, 1176, 1204, 1212, 1220, 1231, 1250, 1259, 1263, 1286, 1289, 1295, 1298, 1303, 1319, 1328, 1330, 1347, 1358, 1377, 1383, 1390, 1393, 1398, 1401, 1408, 1410, 1432, 1468, 1488, 1490, 1494, 1497, 1502, 1507, 1511, 1522, 1524, 1566, 1626, 1650, 1680, 3004, 3011, 3017, 3019, 3021, 3034, 3040, 3045, 3047, 3059, 3064, 3070, 3076, 3080, 3085, 3089, 3112, 3162, 3169, 3173, 3183, 3188, 3189, 3204, 3610
Zero-point energy: 256.4 kcal/mol
Entropy at 298.15 K (vibrations below 60 cm^-1 counted as 60): 556.1 J/(mol K)
Rotational constants (GHz): 0.632, 0.152, 0.142